A distorted molecule: calculated positions (Å) and forces (kJ/mol/Å, ±0.9); atoms in the order of the SMILES, hydrogens last

CS/C=C\c1cccc(C(C)C)c1

Energy above the relaxed shape: 132.9 kJ/mol

Positions:
C1 2.071 4.159 0.129
S2 1.259 2.494 -0.023
C3 2.101 1.662 1.284
C4 1.784 0.411 1.775
C5 0.781 -0.472 1.356
C6 0.330 -1.481 2.359
C7 -0.731 -2.247 2.112
C8 -1.354 -2.252 0.955
C9 -0.983 -1.309 -0.062
C10 -1.686 -1.254 -1.488
C11 -0.722 -1.730 -2.553
C12 -2.246 0.093 -1.703
C13 0.097 -0.428 0.183
H14 3.104 3.993 -0.007
H15 1.663 4.730 -0.612
H16 1.869 4.509 1.095
H17 3.023 2.183 1.632
H18 2.442 0.115 2.594
H19 0.868 -1.483 3.340
H20 -1.014 -2.977 2.906
H21 -2.120 -2.888 0.626
H22 -2.432 -2.048 -1.408
H23 0.146 -0.952 -2.655
H24 -1.184 -1.671 -3.543
H25 -0.252 -2.651 -2.396
H26 -1.462 0.889 -1.766
H27 -2.973 0.356 -0.900
H28 -2.833 0.132 -2.575
H29 0.435 0.186 -0.566

Forces:
C1 -7.5 -295.0 79.5
S2 43.0 43.1 28.7
C3 19.0 -73.4 0.3
C4 237.1 262.6 2.2
C5 -165.5 -273.9 299.0
C6 300.0 345.5 -20.1
C7 13.4 -273.5 404.5
C8 -87.6 239.5 -536.6
C9 11.9 -32.1 -27.4
C10 143.4 -200.0 246.3
C11 122.2 359.2 -115.8
C12 -31.9 150.5 101.6
C13 -164.3 -179.8 22.1
H14 106.9 8.0 -23.0
H15 -91.7 153.6 -172.0
H16 -29.7 72.5 119.2
H17 -92.4 -43.5 -6.3
H18 -27.2 -16.2 -16.5
H19 -57.9 -12.6 -96.7
H20 7.2 56.5 -68.0
H21 -101.9 -101.0 30.5
H22 -51.5 34.6 -10.7
H23 -125.5 -121.3 29.7
H24 -10.7 -36.1 11.0
H25 30.9 -142.5 37.8
H26 -59.0 -67.1 13.5
H27 72.1 -7.0 -27.1
H28 -52.7 7.1 -140.0
H29 50.2 142.5 -165.9